**Reaction thermochemistry (calculated, isolated molecules, 298.15 K, from a machine-learned potential, ±0.6 kcal/mol)**

{"reaction": "CC(=O)NCC(=O)OC(CCBr)S(C)=O -> C=CC(OC(=O)CNC(C)=O)S(C)=O + hydrogen bromide, Br", "heat_of_reaction_kcal_per_mol": 18.3, "gibbs_energy_of_reaction_kcal_per_mol": 6.6}
{"reaction": "CC(=S)Cl + acetamide, CC(N)=O -> NC(=O)CC(=S)Cl + methane, C", "heat_of_reaction_kcal_per_mol": 1.0, "gibbs_energy_of_reaction_kcal_per_mol": 4.1}
{"reaction": "CN=CCCCC(F)(F)F + water, O -> O=CCCCC(F)(F)F + methylamine, CN", "heat_of_reaction_kcal_per_mol": 4.7, "gibbs_energy_of_reaction_kcal_per_mol": 3.5}